# Geometry and vibrations of C=C[C@@H]1CC[C@H](C(F)F)C1=O, C8H10F2O (calculated, isolated molecules, Å, at the energy minimum)

21
C8H10F2O
C 0.78 -1.13 2.77
C 0.01 -0.16 2.29
C -0.64 -0.17 0.94
C -0.19 -1.22 -0.07
C -0.65 -0.66 -1.43
C -0.48 0.86 -1.32
C 0.80 1.38 -1.93
F 1.87 0.68 -1.46
F 0.78 1.21 -3.28
C -0.46 1.15 0.19
O -0.31 2.24 0.67
H 1.22 -1.06 3.75
H 0.99 -2.03 2.19
H -0.18 0.73 2.89
H -1.73 -0.25 1.07
H 0.90 -1.29 -0.06
H -0.60 -2.20 0.13
H -1.70 -0.89 -1.59
H -0.09 -1.07 -2.27
H -1.29 1.43 -1.77
H 0.98 2.44 -1.71

Vibrational wavenumbers, cm⁻¹: 40, 74, 99, 142, 167, 206, 248, 288, 331, 417, 502, 540, 548, 586, 639, 683, 727, 818, 871, 908, 941, 960, 978, 1003, 1025, 1031, 1061, 1111, 1128, 1151, 1179, 1202, 1219, 1257, 1296, 1297, 1328, 1348, 1352, 1373, 1403, 1416, 1459, 1500, 1514, 1694, 1799, 2972, 3065, 3067, 3087, 3120, 3120, 3130, 3153, 3171, 3243
Zero-point energy: 4.587 eV
Entropy at 298.15 K (vibrations below 60 cm^-1 counted as 60): 422.3 J/(mol K)
Rotational constants (GHz): 1.960, 0.736, 0.688